Reaction enthalpies from bond strengths (computed, isolated molecules, 298.15 K, bond dissociation enthalpies in kcal/mol, machine-learned potential, ±0.5 kcal/mol):

Sc1cncc(Cl)c1 + water, O -> Oc1cncc(S)c1 + hydrogen chloride, Cl; broken C-Cl in Sc1cncc(Cl)c1 96.2, O-H in water, O 118.6; formed C-O in Oc1cncc(S)c1 111.3, Cl-H in hydrogen chloride, Cl 103.0; ΔH 214.8 - 214.3 = 0.5 kcal/mol

Sc1cncc(S)c1 + hydrogen chloride, Cl -> Sc1cncc(S)c1Cl + hydrogen, [H][H]; broken C-H in Sc1cncc(S)c1 113.1, Cl-H in hydrogen chloride, Cl 103.0; formed C-Cl in Sc1cncc(S)c1Cl 96.4, H-H in hydrogen, [H][H] 104.1; ΔH 216.1 - 200.5 = 15.6 kcal/mol